**Isomers of C5H12O3S, calculated (gas phase, 298.15 K, machine-learned potential, ±1.7 kJ/mol)**

| isomer | relative enthalpy (kJ/mol) |
| --- | --- |
| C[C@H](O)CCS(C)(=O)=O | 12 |
| COC[C@H](C)S(C)(=O)=O | 66 |
| CC(C)(CO)S(C)(=O)=O | 12 |
| C[C@H](CO)CS(C)(=O)=O | 21 |
| C[C@H](CCO)S(C)(=O)=O | 22 |
| CC(C)(O)CS(C)(=O)=O | 0 |